Computed conformers (isolated molecules, atoms numbered as in the SMILES, hydrogens last, ±0.4 kJ/mol):

**COc1ccc([C@@H]2[C@@H]3[C@@H](c4ccco4)[C@H]23)cc1**

conformer  shape                                                    ΔE (kJ/mol)
1          C1-O2-C3-C4 180°; C5-C6-C7-C8 124°; C8-C9-C10-C11 -146°  0.00
2          C1-O2-C3-C4 0°; C5-C6-C7-C8 102°; C8-C9-C10-C11 31°      2.81
3          C1-O2-C3-C4 180°; C5-C6-C7-C8 -65°; C8-C9-C10-C11 29°    2.98
4          C1-O2-C3-C4 0°; C5-C6-C7-C8 130°; C8-C9-C10-C11 35°      3.26

**S/C(=N\O[C@@H](Br)Nc1nnon1)c1ncnc2cc[nH]c12**

conformer  shape                                                                                                                        ΔE (kJ/mol)
1          H22-S1-C2-N3 -178°; C2-N3-O4-C5 176°; N3-O4-C5-Br6 62°; O4-C5-N7-C8 166°; C5-N7-C8-N9 165°; hydrogen bond N20-H···N3 2.28 Å  0.00
2          H22-S1-C2-N3 -179°; C2-N3-O4-C5 176°; N3-O4-C5-Br6 166°; O4-C5-N7-C8 93°; C5-N7-C8-N9 16°; hydrogen bond N20-H···N9 2.28 Å   3.67
3          H22-S1-C2-N3 -178°; C2-N3-O4-C5 173°; N3-O4-C5-Br6 69°; O4-C5-N7-C8 78°; C5-N7-C8-N9 -169°; hydrogen bond N20-H···N3 2.27 Å  4.56
4          H22-S1-C2-N3 -178°; C2-N3-O4-C5 175°; N3-O4-C5-Br6 70°; O4-C5-N7-C8 76°; C5-N7-C8-N9 -168°; hydrogen bond N20-H···N3 2.28 Å  4.63
5          H22-S1-C2-N3 177°; C2-N3-O4-C5 -166°; N3-O4-C5-Br6 -62°; O4-C5-N7-C8 66°; C5-N7-C8-N9 35°; hydrogen bond N20-H···N3 2.28 Å   5.52

**C=CC/C(=C\OC(F)(F)F)C1CC1**

conformer  shape                                                                                          ΔE (kJ/mol)
1          C1-C2-C3-C4 -114°; C2-C3-C4-C5 -107°; C4-C5-O6-C7 -162°; C5-O6-C7-F8 -62°; C3-C4-C11-C12 151°  0.00
2          C1-C2-C3-C4 116°; C2-C3-C4-C5 111°; C4-C5-O6-C7 -178°; C5-O6-C7-F8 -178°; C3-C4-C11-C12 -151°  0.37
3          C1-C2-C3-C4 117°; C2-C3-C4-C5 86°; C4-C5-O6-C7 -178°; C5-O6-C7-F8 60°; C3-C4-C11-C12 151°      2.18
4          C1-C2-C3-C4 117°; C2-C3-C4-C5 88°; C4-C5-O6-C7 -152°; C5-O6-C7-F8 -60°; C3-C4-C11-C12 80°      2.36
5          C1-C2-C3-C4 118°; C2-C3-C4-C5 -107°; C4-C5-O6-C7 -180°; C5-O6-C7-F8 -180°; C3-C4-C11-C12 78°   3.68